## Bond strengths of FC=CC=Nc1cccs1, calculated (gas phase, 298.15 K, machine-learned potential, ±0.5 kcal/mol)

bond: radicals formed; bond dissociation enthalpy (kcal/mol)
C-F: [F] (fluorine atom) + [CH]=CC=Nc1cccs1; 124.8
C-H: FC=CC=Nc1[c]ccs1 + [H] (hydrogen atom); 116.8
C-H: FC=CC=Nc1cc[c]s1 + [H] (hydrogen atom); 116.6
C-H: FC=CC=Nc1c[c]cs1 + [H] (hydrogen atom); 115.6
C-H: F[C]=CC=Nc1cccs1 + [H] (hydrogen atom); 112.9
C-C: [CH]=CF + [CH]=Nc1cccs1; 109.3
C-H: FC=[C]C=Nc1cccs1 + [H] (hydrogen atom); 105.0
C-H: FC=C[C]=Nc1cccs1 + [H] (hydrogen atom); 98.2
C-N: [N]=CC=CF + [c]1cccs1; 97.6